## Computed enthalpies of isomers (gas phase, 298.15 K, ±0.011 eV)

### C14H18ClNO

isomer: enthalpy above the lowest of these (eV)
C[C@@H](c1cccnc1)[C@H]1CCC[C@@](Cl)(C=O)C1: 0.000
C[C@@H](c1cccnc1)[C@@H]1CCC[C@@](Cl)(C=O)C1: 0.003
C[C@@H](c1cccnc1)[C@@H]1CCC[C@](Cl)(C=O)C1: 0.005
C[C@@H](c1cccnc1)[C@H]1CCC[C@](Cl)(C=O)C1: 0.014

### C9H14OS2

C1C[C@@H]2CSC[C@H]3SCC[C@@]23O1: 0.000
C1C[C@@H]2CSC[C@@H]3SCC[C@@]23O1: 0.116
C1C[C@@H]2CSC[C@@H]3SCC[C@]23O1: 0.182
C1C[C@@H]2CSC[C@H]3SCC[C@]23O1: 1.052